# Conformers, computed (isolated molecules, atoms numbered as in the SMILES, hydrogens last, ±0.4 kJ/mol)

## CC#C[C@H]1C[C@H]1/C=C\P(C)C

conformer: shape | ΔE (kJ/mol)
1: C5-C6-C7-C8 -144°; C7-C8-P9-C10 130° | 0.00
2: C5-C6-C7-C8 -144°; C7-C8-P9-C10 130° | 0.03
3: C5-C6-C7-C8 -142°; C7-C8-P9-C10 -132° | 0.06
4: C5-C6-C7-C8 -150°; C7-C8-P9-C10 -123° | 0.26
5: C5-C6-C7-C8 -68°; C7-C8-P9-C10 119° | 12.05

## CC#C[C@H]1C[C@@H]1/C=C/P(C)C

1: C5-C6-C7-C8 149°; C7-C8-P9-C10 -128° | 0.00
2: C5-C6-C7-C8 17°; C7-C8-P9-C10 -129° | 4.83
3: C5-C6-C7-C8 -93°; C7-C8-P9-C10 -132° | 6.46
4: C5-C6-C7-C8 16°; C7-C8-P9-C10 -19° | 6.66